## Enthalpies of isomers of C9H18O, computed (isolated molecules, 298.15 K, ±0.2 kcal/mol)

isomer: ΔH relative to the lowest isomer listed (kcal/mol)
C[C@@H]1CCCCC[C@@H]1CO: 0.4
C[C@@H]1CCCCC[C@H]1CO: 0.0